# Calculated conformers (gas phase, atoms numbered as in the SMILES, hydrogens last, from a machine-learned potential, ±0.004 eV)

## C[C@H](CS)OC(=O)CB(O)O

{"conformer": "1", "shape": "C1-C2-C3-S4 -176°; C2-C3-S4-H18 -60°; C1-C2-O5-C6 -131°; C2-O5-C6-O7 6°; O5-C6-C8-B9 146°; hydrogen bond O11-H···O7 1.92 Å", "delta_e_ev": 0.000}
{"conformer": "2", "shape": "C1-C2-C3-S4 -178°; C2-C3-S4-H18 -152°; C1-C2-O5-C6 -83°; C2-O5-C6-O7 1°; O5-C6-C8-B9 -58°", "delta_e_ev": 0.122}
{"conformer": "3", "shape": "C1-C2-C3-S4 71°; C2-C3-S4-H18 71°; C1-C2-O5-C6 -156°; C2-O5-C6-O7 -3°; O5-C6-C8-B9 -89°", "delta_e_ev": 0.268}
{"conformer": "4", "shape": "C1-C2-C3-S4 63°; C2-C3-S4-H18 166°; C1-C2-O5-C6 -81°; C2-O5-C6-O7 -4°; O5-C6-C8-B9 -87°", "delta_e_ev": 0.344}

## C=C[C@H](OC(=O)C[Si](C)(C)C)OC(F)(F)F

{"conformer": "1", "shape": "C1-C2-C3-O4 -119°; C2-C3-O4-C5 128°; C3-O4-C5-O6 -2°; O4-C5-C7-Si8 -88°; C5-C7-Si8-C9 -55°", "delta_e_ev": 0.000}
{"conformer": "2", "shape": "C1-C2-C3-O4 121°; C2-C3-O4-C5 87°; C3-O4-C5-O6 -2°; O4-C5-C7-Si8 84°; C5-C7-Si8-C9 51°", "delta_e_ev": 0.043}
{"conformer": "3", "shape": "C1-C2-C3-O4 -9°; C2-C3-O4-C5 147°; C3-O4-C5-O6 -9°; O4-C5-C7-Si8 -86°; C5-C7-Si8-C9 -173°", "delta_e_ev": 0.045}
{"conformer": "4", "shape": "C1-C2-C3-O4 -125°; C2-C3-O4-C5 153°; C3-O4-C5-O6 -3°; O4-C5-C7-Si8 93°; C5-C7-Si8-C9 68°", "delta_e_ev": 0.063}